Computed isomers (gas phase, 298.15 K)

C5H7FN2O2 (±0.2 kcal/mol):

{"isomer": "CC(=O)NCC(=O)/N=C/F", "delta_h_relative_to_the_lowest_isomer_listed_kcal_per_mol": 0.0}
{"isomer": "CC(=O)NCC(=O)/N=C\\F", "delta_h_relative_to_the_lowest_isomer_listed_kcal_per_mol": 1.2}

C15H14F2N6 (±0.3 kcal/mol):

{"isomer": "C/C(=C/c1nnn[nH]1)c1ccc2c(C(F)F)cc(NN)cc2c1", "delta_h_relative_to_the_lowest_isomer_listed_kcal_per_mol": 0.0}
{"isomer": "C/C(=C\\c1nnn[nH]1)c1ccc2c(C(F)F)cc(NN)cc2c1", "delta_h_relative_to_the_lowest_isomer_listed_kcal_per_mol": 1.3}

C5H4N6O (±0.5 kcal/mol):

{"isomer": "NC(=O)c1nncc2nn[nH]c12", "delta_h_relative_to_the_lowest_isomer_listed_kcal_per_mol": 0.0}
{"isomer": "COc1nnnc2ncnnc12", "delta_h_relative_to_the_lowest_isomer_listed_kcal_per_mol": 54.8}

C14H24ClN3O2 (±0.3 kcal/mol):

{"isomer": "O/N=C/[C@@H]1CCN(CO[C@H]2[C@H]3CCCC[C@@H]3N[C@@H]2Cl)C1", "delta_h_relative_to_the_lowest_isomer_listed_kcal_per_mol": 0.0}
{"isomer": "O/N=C/[C@@H]1CCN(CO[C@@H]2[C@H]3CCCC[C@H]3N[C@@H]2Cl)C1", "delta_h_relative_to_the_lowest_isomer_listed_kcal_per_mol": 0.3}
{"isomer": "O/N=C/[C@@H]1CCN(CO[C@@H]2[C@@H]3CCCC[C@H]3N[C@@H]2Cl)C1", "delta_h_relative_to_the_lowest_isomer_listed_kcal_per_mol": 4.7}
{"isomer": "O/N=C\\[C@@H]1CCN(CO[C@@H]2[C@H]3CCCC[C@@H]3N[C@@H]2Cl)C1", "delta_h_relative_to_the_lowest_isomer_listed_kcal_per_mol": 2.0}